## Conformers, computed (gas phase, atoms numbered as in the SMILES, hydrogens last, machine-learned potential, ±0.1 kcal/mol)

### CC(=O)Nc1cccc(OCCl)c1

conformer: shape | relative energy (kcal/mol)
1: C1-C2-N4-C5 176°; C2-N4-C5-C6 -170°; C8-C9-O10-C11 177°; C9-O10-C11-Cl12 78° | 0.00
2: C1-C2-N4-C5 176°; C2-N4-C5-C6 -177°; C8-C9-O10-C11 7°; C9-O10-C11-Cl12 -79° | 0.45
3: C1-C2-N4-C5 177°; C2-N4-C5-C6 0°; C8-C9-O10-C11 6°; C9-O10-C11-Cl12 -78° | 0.58
4: C1-C2-N4-C5 178°; C2-N4-C5-C6 8°; C8-C9-O10-C11 -169°; C9-O10-C11-Cl12 -79° | 0.66
5: C1-C2-N4-C5 -178°; C2-N4-C5-C6 179°; C8-C9-O10-C11 -180°; C9-O10-C11-Cl12 180° | 2.42

### CC(=O)Nc1ccc2cc(O)oc2c1

1: C1-C2-N4-C5 178°; C2-N4-C5-C6 -178°; C9-C10-O11-H22 -180° | 0.00
2: C1-C2-N4-C5 177°; C2-N4-C5-C6 2°; C9-C10-O11-H22 180° | 1.15
3: C1-C2-N4-C5 177°; C2-N4-C5-C6 -177°; C9-C10-O11-H22 1° | 1.20
4: C1-C2-N4-C5 176°; C2-N4-C5-C6 4°; C9-C10-O11-H22 0° | 1.87
5: C1-C2-N4-C5 1°; C2-N4-C5-C6 179°; C9-C10-O11-H22 -180° | 4.22

### NC[C@H]1CCCCCC[C@]1(Br)CCS(N)(=O)=O

1: H18-N1-C2-C3 -48°; N1-C2-C3-C4 88°; C9-C10-C12-C13 -59°; C10-C12-C13-S14 -76°; C12-C13-S14-N15 -36°; hydrogen bond N15-H···N1 1.97 Å | 0.00
2: H18-N1-C2-C3 76°; N1-C2-C3-C4 72°; C9-C10-C12-C13 43°; C10-C12-C13-S14 173°; C12-C13-S14-N15 -66° | 0.69
3: H18-N1-C2-C3 76°; N1-C2-C3-C4 71°; C9-C10-C12-C13 44°; C10-C12-C13-S14 172°; C12-C13-S14-N15 64° | 1.17
4: H18-N1-C2-C3 155°; N1-C2-C3-C4 63°; C9-C10-C12-C13 43°; C10-C12-C13-S14 174°; C12-C13-S14-N15 -180° | 1.36
5: H18-N1-C2-C3 154°; N1-C2-C3-C4 143°; C9-C10-C12-C13 -62°; C10-C12-C13-S14 -177°; C12-C13-S14-N15 -65° | 1.69

### NC[C@H]1CCCCCC[C@@]1(Br)CCS(N)(=O)=O

1: H18-N1-C2-C3 72°; N1-C2-C3-C4 64°; C9-C10-C12-C13 -49°; C10-C12-C13-S14 -176°; C12-C13-S14-N15 179° | 0.00
2: H18-N1-C2-C3 -58°; N1-C2-C3-C4 78°; C9-C10-C12-C13 -49°; C10-C12-C13-S14 -177°; C12-C13-S14-N15 65° | 0.94
3: H18-N1-C2-C3 149°; N1-C2-C3-C4 -51°; C9-C10-C12-C13 71°; C10-C12-C13-S14 172°; C12-C13-S14-N15 -178° | 1.17
4: H18-N1-C2-C3 -71°; N1-C2-C3-C4 66°; C9-C10-C12-C13 -47°; C10-C12-C13-S14 -170°; C12-C13-S14-N15 68° | 1.87
5: H18-N1-C2-C3 176°; N1-C2-C3-C4 65°; C9-C10-C12-C13 -177°; C10-C12-C13-S14 -104°; C12-C13-S14-N15 94°; hydrogen bond N15-H···N1 1.96 Å | 2.41

### C[S@](=O)[C@@H]1CC[C@H](C(F)F)CC1

1: C1-S2-C4-C5 -79°; C6-C7-C8-F9 59°; S2 on C4 axial; C8 on C7 equatorial | 0.00
2: C1-S2-C4-C5 -176°; C6-C7-C8-F9 59°; S2 on C4 equatorial; C8 on C7 axial | 0.70
3: C1-S2-C4-C5 61°; C6-C7-C8-F9 60°; S2 on C4 equatorial; C8 on C7 axial | 1.75
4: C1-S2-C4-C5 -71°; C6-C7-C8-F9 176°; S2 on C4 equatorial; C8 on C7 axial | 1.81
5: C1-S2-C4-C5 -172°; C6-C7-C8-F9 -60°; S2 on C4 equatorial; C8 on C7 axial | 2.47

### CCC(CC)=NO

1: C1-C2-C3-C4 -175°; C2-C3-C4-C5 96°; C3-N6-O7-H18 -178° | 0.00
2: C1-C2-C3-C4 -61°; C2-C3-C4-C5 104°; C3-N6-O7-H18 -178° | 0.06
3: C1-C2-C3-C4 -74°; C2-C3-C4-C5 -97°; C3-N6-O7-H18 179° | 0.08